Computed enthalpies of homolysis of CCCC(=O)NCC=O (gas phase, 298.15 K, ±0.02 eV):

bond  radicals formed                            enthalpy of homolysis (eV)
C-C   [CH3] (methyl radical) + [CH2]CC(=O)NCC=O  3.906
C-C   [CH2]C (ethyl radical) + [CH2]C(=O)NCC=O   3.717
C-C   [CH2]CC + O=[C]NCC=O                       3.859
C-N   CCC[C]=O + [NH]CC=O                        4.234
C-N   CCCC([NH])=O + [CH2]C=O                    3.893
C-C   [CH2]NC(=O)CCC + [CH]=O (formyl radical)   3.379
C-H   [CH2]CCC(=O)NCC=O + [H] (hydrogen atom)    4.411
C-H   C[CH]CC(=O)NCC=O + [H] (hydrogen atom)     4.303
C-H   CC[CH]C(=O)NCC=O + [H] (hydrogen atom)     4.092
N-H   CCCC(=O)[N]CC=O + [H] (hydrogen atom)      4.786
C-H   CCCC(=O)N[CH]C=O + [H] (hydrogen atom)     3.461
C-H   CCCC(=O)NC[C]=O + [H] (hydrogen atom)      3.947